Conformers (calculated, isolated molecules, atoms numbered as in the SMILES, hydrogens last, ±0.1 kcal/mol)

C[S@@](=O)[C@@](O)(C#N)Cc1ccc(C#N)cc1:

{"conformer": "1", "shape": "C1-S2-C4-O5 -68°; S2-C4-O5-H20 -36°; S2-C4-C8-C9 -62°; C4-C8-C9-C10 98°; hydrogen bond O5-H···O3 1.97 Å", "delta_e_kcal_per_mol": 0.00}
{"conformer": "2", "shape": "C1-S2-C4-O5 -72°; S2-C4-O5-H20 -32°; S2-C4-C8-C9 175°; C4-C8-C9-C10 91°; hydrogen bond O5-H···O3 1.91 Å", "delta_e_kcal_per_mol": 0.30}
{"conformer": "3", "shape": "C1-S2-C4-O5 -145°; S2-C4-O5-H20 35°; S2-C4-C8-C9 -60°; C4-C8-C9-C10 97°; hydrogen bond O5-H···O3 1.95 Å", "delta_e_kcal_per_mol": 1.00}
{"conformer": "4", "shape": "C1-S2-C4-O5 -81°; S2-C4-O5-H20 -24°; S2-C4-C8-C9 55°; C4-C8-C9-C10 -100°; hydrogen bond O5-H···O3 1.83 Å", "delta_e_kcal_per_mol": 1.09}
{"conformer": "5", "shape": "C1-S2-C4-O5 -152°; S2-C4-O5-H20 41°; S2-C4-C8-C9 179°; C4-C8-C9-C10 96°; hydrogen bond O5-H···O3 2.05 Å", "delta_e_kcal_per_mol": 2.29}

C[S@@](=O)[C@](O)(C#N)Cc1ccc(C#N)cc1:

{"conformer": "1", "shape": "C1-S2-C4-O5 -73°; S2-C4-O5-H20 -36°; S2-C4-C8-C9 171°; C4-C8-C9-C10 81°; hydrogen bond O5-H···O3 1.97 Å", "delta_e_kcal_per_mol": 0.00}
{"conformer": "2", "shape": "C1-S2-C4-O5 -70°; S2-C4-O5-H20 -37°; S2-C4-C8-C9 50°; C4-C8-C9-C10 -119°; hydrogen bond O5-H···O3 1.98 Å", "delta_e_kcal_per_mol": 0.68}
{"conformer": "3", "shape": "C1-S2-C4-O5 68°; S2-C4-O5-H20 165°; S2-C4-C8-C9 -174°; C4-C8-C9-C10 -86°", "delta_e_kcal_per_mol": 0.94}
{"conformer": "4", "shape": "C1-S2-C4-O5 -167°; S2-C4-O5-H20 45°; S2-C4-C8-C9 -169°; C4-C8-C9-C10 -88°; hydrogen bond O5-H···O3 2.18 Å", "delta_e_kcal_per_mol": 1.29}
{"conformer": "5", "shape": "C1-S2-C4-O5 69°; S2-C4-O5-H20 -95°; S2-C4-C8-C9 175°; C4-C8-C9-C10 84°", "delta_e_kcal_per_mol": 2.02}

C=Cc1nc(Br)cn1C#N:

{"conformer": "1", "shape": "C1-C2-C3-N4 0°", "delta_e_kcal_per_mol": 0.00}
{"conformer": "2", "shape": "C1-C2-C3-N4 180°", "delta_e_kcal_per_mol": 0.84}

CCO[C@@H]1S[C@@H](C(C)C)N[C@]1(CC)[C@@H](C)CP(C)C:

{"conformer": "1", "shape": "C1-C2-O3-C4 -180°; C2-O3-C4-S5 -74°; S5-C6-C7-C8 -179°; N10-C11-C12-C13 -176°; N10-C11-C14-C15 70°", "delta_e_kcal_per_mol": 0.00}
{"conformer": "2", "shape": "C1-C2-O3-C4 173°; C2-O3-C4-S5 -72°; S5-C6-C7-C8 64°; N10-C11-C12-C13 -63°; N10-C11-C14-C15 45°", "delta_e_kcal_per_mol": 1.24}
{"conformer": "3", "shape": "C1-C2-O3-C4 166°; C2-O3-C4-S5 -73°; S5-C6-C7-C8 66°; N10-C11-C12-C13 -178°; N10-C11-C14-C15 68°", "delta_e_kcal_per_mol": 1.26}
{"conformer": "4", "shape": "C1-C2-O3-C4 -180°; C2-O3-C4-S5 -72°; S5-C6-C7-C8 -61°; N10-C11-C12-C13 -64°; N10-C11-C14-C15 178°", "delta_e_kcal_per_mol": 1.28}
{"conformer": "5", "shape": "C1-C2-O3-C4 -176°; C2-O3-C4-S5 -69°; S5-C6-C7-C8 60°; N10-C11-C12-C13 -65°; N10-C11-C14-C15 38°", "delta_e_kcal_per_mol": 2.20}

CCO[C@@H]1S[C@@H](C(C)C)N[C@]1(CC)[C@H](C)CP(C)C:

{"conformer": "1", "shape": "C1-C2-O3-C4 -180°; C2-O3-C4-S5 -72°; S5-C6-C7-C8 65°; N10-C11-C12-C13 -62°; N10-C11-C14-C15 178°", "delta_e_kcal_per_mol": 0.00}
{"conformer": "2", "shape": "C1-C2-O3-C4 -172°; C2-O3-C4-S5 49°; S5-C6-C7-C8 -179°; N10-C11-C12-C13 -58°; N10-C11-C14-C15 167°", "delta_e_kcal_per_mol": 0.39}
{"conformer": "3", "shape": "C1-C2-O3-C4 71°; C2-O3-C4-S5 -92°; S5-C6-C7-C8 -178°; N10-C11-C12-C13 -51°; N10-C11-C14-C15 -178°", "delta_e_kcal_per_mol": 1.77}
{"conformer": "4", "shape": "C1-C2-O3-C4 179°; C2-O3-C4-S5 -74°; S5-C6-C7-C8 -64°; N10-C11-C12-C13 62°; N10-C11-C14-C15 -176°", "delta_e_kcal_per_mol": 2.46}